Computed conformers of C=CCCC(=O)C(=O)Cc1ccc(Cl)cc1 (gas phase, atoms numbered as in the SMILES, hydrogens last, ±0.1 kcal/mol)

{"conformer": "1", "shape": "C1-C2-C3-C4 -117°; C2-C3-C4-C5 63°; C3-C4-C5-O6 -111°; C4-C5-C7-O8 16°; C5-C7-C9-C10 77°", "delta_e_kcal_per_mol": 0.00}
{"conformer": "2", "shape": "C1-C2-C3-C4 -116°; C2-C3-C4-C5 62°; C3-C4-C5-O6 78°; C4-C5-C7-O8 -11°; C5-C7-C9-C10 -82°", "delta_e_kcal_per_mol": 0.30}
{"conformer": "3", "shape": "C1-C2-C3-C4 -5°; C2-C3-C4-C5 -65°; C3-C4-C5-O6 127°; C4-C5-C7-O8 -28°; C5-C7-C9-C10 -69°", "delta_e_kcal_per_mol": 0.49}
{"conformer": "4", "shape": "C1-C2-C3-C4 0°; C2-C3-C4-C5 71°; C3-C4-C5-O6 27°; C4-C5-C7-O8 -22°; C5-C7-C9-C10 -70°", "delta_e_kcal_per_mol": 0.70}
{"conformer": "5", "shape": "C1-C2-C3-C4 119°; C2-C3-C4-C5 179°; C3-C4-C5-O6 1°; C4-C5-C7-O8 17°; C5-C7-C9-C10 75°", "delta_e_kcal_per_mol": 1.31}